Geometry of N[C@H](c1ncncn1)S(N)(=O)=O, C4H7N5O2S, calculated (isolated molecules, Å, at the energy minimum)

19
C4H7N5O2S
N -1.08 -2.99 0.20
N -0.22 -1.16 1.43
N 0.72 1.30 -2.18
C -0.14 1.07 0.46
C -0.53 -2.44 1.28
N 0.14 1.49 1.80
O 2.18 0.24 -0.48
H 0.21 0.45 -2.37
C -0.50 -0.39 0.39
H -0.95 1.66 0.03
H 0.21 2.14 -2.42
H -1.73 -2.52 -1.70
N -1.03 -0.82 -0.76
S 1.29 1.34 -0.65
H 0.71 0.80 2.27
H 0.61 2.38 1.80
H -0.32 -3.10 2.12
C -1.30 -2.13 -0.79
O 1.71 2.69 -0.41

Rotational constants (GHz): 1.759, 0.626, 0.543